Bond dissociation enthalpy by substituent (computed, gas phase, 298.15 K, from a machine-learned potential, ±0.5 kcal/mol)

substituent	molecule	product	bond dissociation enthalpy (kcal/mol)
dimethylphosphino	CP(C)CCC(F)F	CP(C)C[CH]C(F)F + [H]	99.4
H	CCC(F)F	C[CH]C(F)F + [H]	101.1
carboxy	O=C(O)CCC(F)F	O=C(O)C[CH]C(F)F + [H]	101.6
4-methoxyphenyl	COc1ccc(CCC(F)F)cc1	COc1ccc(C[CH]C(F)F)cc1 + [H]	101.9
acetoxy	CC(=O)OCCC(F)F	CC(=O)OC[CH]C(F)F + [H]	102.1
amino	NCCC(F)F	NC[CH]C(F)F + [H]	102.2
cyano	N#CCCC(F)F	N#CC[CH]C(F)F + [H]	102.6

substituent	molecule	product	bond dissociation enthalpy (kcal/mol)
formyl	NC(C=O)C(=O)NCCl	N[CH]C=O + O=[C]NCCl	67.2
vinyl	C=CC(N)C(=O)NCCl	C=C[CH]N + O=[C]NCCl	68.9
2-thienyl	NC(C(=O)NCCl)c1cccs1	N[CH]c1cccs1 + O=[C]NCCl	69.9
methoxycarbonyl	COC(=O)C(N)C(=O)NCCl	COC(=O)[CH]N + O=[C]NCCl	70.3
ethynyl	C#CC(N)C(=O)NCCl	C#C[CH]N + O=[C]NCCl	70.4
cyano	N#CC(N)C(=O)NCCl	N#C[CH]N + O=[C]NCCl	70.5
nitro	NC(C(=O)NCCl)[N+](=O)[O-]	N[CH][N+](=O)[O-] + O=[C]NCCl	71.3
phenyl	NC(C(=O)NCCl)c1ccccc1	N[CH]c1ccccc1 + O=[C]NCCl	72.2
carboxy	NC(C(=O)O)C(=O)NCCl	N[CH]C(=O)O + O=[C]NCCl	72.9
carbamoyl	NC(=O)C(N)C(=O)NCCl	N[CH]C(N)=O + O=[C]NCCl	77.2
trifluoromethyl	NC(C(=O)NCCl)C(F)(F)F	N[CH]C(F)(F)F + O=[C]NCCl	79.4
methylsulfonyl	CS(=O)(=O)C(N)C(=O)NCCl	CS(=O)(=O)[CH]N + O=[C]NCCl	80.1
mercapto	NC(S)C(=O)NCCl	N[CH]S + O=[C]NCCl	80.3
methylthio	CSC(N)C(=O)NCCl	CS[CH]N + O=[C]NCCl	81.4
chloro	NC(Cl)C(=O)NCCl	N[CH]Cl + O=[C]NCCl	83.1
tert-butyl	CC(C)(C)C(N)C(=O)NCCl	CC(C)(C)[CH]N + O=[C]NCCl	83.9
cyclopropyl	NC(C(=O)NCCl)C1CC1	N[CH]C1CC1 + O=[C]NCCl	84.0
H	NCC(=O)NCCl	[CH2]N + O=[C]NCCl	84.2
methyl	CC(N)C(=O)NCCl	C[CH]N + O=[C]NCCl	84.5
amino	NC(N)C(=O)NCCl	N[CH]N + O=[C]NCCl	84.8
ethyl	CCC(N)C(=O)NCCl	CC[CH]N + O=[C]NCCl	84.9
allyl	C=CCC(N)C(=O)NCCl	C=CC[CH]N + O=[C]NCCl	84.9
bromo	NC(Br)C(=O)NCCl	N[CH]Br + O=[C]NCCl	85.0
isopropyl	CC(C)C(N)C(=O)NCCl	CC(C)[CH]N + O=[C]NCCl	85.0
methoxy	COC(N)C(=O)NCCl	CO[CH]N + O=[C]NCCl	85.1
dimethylamino	CN(C)C(N)C(=O)NCCl	CN(C)[CH]N + O=[C]NCCl	85.2
aminomethyl	NCC(N)C(=O)NCCl	N[CH]CN + O=[C]NCCl	85.3
acetoxy	CC(=O)OC(N)C(=O)NCCl	CC(=O)O[CH]N + O=[C]NCCl	85.5
benzyl	NC(Cc1ccccc1)C(=O)NCCl	N[CH]Cc1ccccc1 + O=[C]NCCl	85.7
hydroxymethyl	NC(CO)C(=O)NCCl	N[CH]CO + O=[C]NCCl	85.8
fluoro	NC(F)C(=O)NCCl	N[CH]F + O=[C]NCCl	86.6
acetamido	CC(=O)NC(N)C(=O)NCCl	CC(=O)N[CH]N + O=[C]NCCl	87.8
hydroxy	NC(O)C(=O)NCCl	N[CH]O + O=[C]NCCl	88.6

substituent	molecule	product	bond dissociation enthalpy (kcal/mol)
4-methylphenyl	Cc1ccc(C=C=CCN)cc1	Cc1ccc([C]=C=CCN)cc1 + [H]	86.6
methyl	CC=C=CCN	C[C]=C=CCN + [H]	87.4
cyclobutyl	NCC=C=CC1CCC1	NCC=C=[C]C1CCC1 + [H]	87.9
2-oxopropyl	CC(=O)CC=C=CCN	CC(=O)C[C]=C=CCN + [H]	89.0
H	C=C=CCN	[CH]=C=CCN + [H]	90.1
chloromethyl	NCC=C=CCCl	NCC=C=[C]CCl + [H]	90.5
trifluoromethyl	NCC=C=CC(F)(F)F	NCC=C=[C]C(F)(F)F + [H]	95.2
phenoxy	NCC=C=COc1ccccc1	NCC=C=[C]Oc1ccccc1 + [H]	96.3